Vibrations of C[C@H]1C[C@]2(S(=O)(=O)c3cnco3)[C@@H](N)CCS[C@H]12, C11H16N2O3S2, calculated (gas phase, harmonic)

Harmonic vibrations (cm^-1): 20, 66, 69, 89, 102, 129, 159, 175, 193, 221, 242, 254, 277, 288, 314, 332, 339, 349, 355, 396, 418, 449, 473, 534, 549, 598, 634, 651, 670, 681, 716, 774, 830, 859, 866, 886, 898, 904, 929, 940, 952, 966, 980, 1003, 1026, 1059, 1099, 1104, 1107, 1118, 1141, 1149, 1156, 1159, 1171, 1187, 1212, 1239, 1248, 1253, 1258, 1264, 1298, 1311, 1336, 1343, 1350, 1374, 1393, 1395, 1418, 1429, 1478, 1488, 1488, 1502, 1504, 1520, 1588, 1662, 3022, 3029, 3032, 3037, 3058, 3074, 3084, 3099, 3110, 3110, 3112, 3140, 3286, 3289, 3493, 3582
Zero-point energy: 171.4 kcal/mol
Entropy at 298.15 K (vibrations below 60 cm^-1 counted as 60): 546.3 J/(mol K)
Rotational constants (GHz): 0.649, 0.280, 0.250